# Electron affinities of radicals (computed, gas phase, 298.15 K, ±3 kJ/mol)

radical: anion | electron affinity (kJ/mol)
- [NH]c1ccc(C(CCO)C(=O)O)cc1: [NH-]c1ccc(C(CCO)C(=O)O)cc1 | 189
- Nc1ccc([C](CCO)C(=O)O)cc1: Nc1ccc([C-](CCO)C(=O)O)cc1 | 190
- [CH2]C(=O)Nc1cccc2cc(C(F)(F)F)[nH]c12: [CH2-]C(=O)Nc1cccc2cc(C(F)(F)F)[nH]c12 | 247
- CC(=O)[N]c1cccc2cc(C(F)(F)F)[nH]c12: CC(=O)[N-]c1cccc2cc(C(F)(F)F)[nH]c12 | 294
- CC(=O)Nc1cccc2c1[N]C(C(F)(F)F)=C2: CC(=O)Nc1cccc2cc(C(F)(F)F)[n-]c12 | 312
- Nc1ccc(C(CCO)C([O])=O)cc1: Nc1ccc(C(CCO)C(=O)[O-])cc1 | 375